Electron affinities of radicals (calculated, gas phase, 298.15 K, ±0.5 kcal/mol)

radical: anion; electron affinity (kcal/mol)
- O=C([CH]O)CS: O=C([CH-]O)CS; 42.1
- [O]CC(=O)CS: O=C(C[O-])CS; 60.7
- O=C([CH]S)CO: O=C([CH-]S)CO; 49.1
- O=C(CO)C[S]: O=C(CO)C[S-]; 66.8
- O=C([CH]S)CBr: O=C([CH-]S)CBr; 49.3
- O=C(C[S])CBr: O=C(C[S-])CBr; 64.7
- O=C([CH]Br)CS: O=C([CH-]Br)CS; 57.8
- O=C([CH]S)CC(F)(F)F: O=C([CH-]S)CC(F)(F)F; 49.2
- O=C(C[S])CC(F)(F)F: O=C(C[S-])CC(F)(F)F; 65.6
- O=C([CH]C(F)(F)F)CS: O=C([CH-]C(F)(F)F)CS; 71.9
- O=C([CH]S)CC1CC1: O=C([CH-]S)CC1CC1; 41.2
- O=C(C[S])CC1CC1: O=C(C[S-])CC1CC1; 58.8
- O=C([CH]C1CC1)CS: O=C([CH-]C1CC1)CS; 46.3
- O=C([CH]S)CCl: O=C([CH-]S)CCl; 47.5
- O=C(C[S])CCl: O=C(C[S-])CCl; 63.9
- O=C([CH]Cl)CS: O=C([CH-]Cl)CS; 56.4
- O=C([CH]S)CS: O=C([CH-]S)CS; 48.8
- O=C(C[S])CS: O=C(C[S-])CS; 65.3
- O=C([CH]S)C[N+](=O)[O-]: O=C([CH-]S)C[N+](=O)[O-]; 59.7
- O=C(C[S])C[N+](=O)[O-]: O=C(C[S-])C[N+](=O)[O-]; 70.3
- [O]C(=O)CC(=O)CBr: O=C([O-])CC(=O)CBr; 94.8
- O=C(O)[CH]C(=O)CBr: O=C(O)[CH-]C(=O)CBr; 82.5
- [O]C(=O)CC(=O)CS: O=C([O-])CC(=O)CS; 95.9
- O=C(O)[CH]C(=O)CS: O=C(O)[CH-]C(=O)CS; 82.3
- O=C(O)CC(=O)C[S]: O=C(O)CC(=O)C[S-]; 75.8
- O=C[CH]C(=O)CC=O: O=C[CH-]C(=O)CC=O; 75.0
- O=C[CH]C(=O)CCO: O=C[CH-]C(=O)CCO; 74.3
- O=CCC(=O)[CH]CO: O=CCC(=O)[CH-]CO; 59.9
- O=C[CH]C(=O)CS: O=C[CH-]C(=O)CS; 73.8
- O=CCC(=O)[CH]S: O=CCC(=O)[CH-]S; 49.7
- O=CCC(=O)C[S]: O=CCC(=O)C[S-]; 65.4